Enthalpies of homolysis of COc1ccncn1 (calculated, isolated molecules, 298.15 K, ±1.9 kJ/mol):

{"bond": "C-O", "radicals_formed": "methyl radical ([CH3]) + [O]c1ccncn1", "enthalpy_of_homolysis_kj_per_mol": 338.4}
{"bond": "C-H", "radicals_formed": "[CH2]Oc1ccncn1 + hydrogen atom ([H])", "enthalpy_of_homolysis_kj_per_mol": 414.4}
{"bond": "C-O", "radicals_formed": "methoxy radical (C[O]) + [c]1ccncn1", "enthalpy_of_homolysis_kj_per_mol": 443.1}
{"bond": "C-H", "radicals_formed": "COc1c[c]ncn1 + hydrogen atom ([H])", "enthalpy_of_homolysis_kj_per_mol": 451.7}
{"bond": "C-H", "radicals_formed": "COc1ccn[c]n1 + hydrogen atom ([H])", "enthalpy_of_homolysis_kj_per_mol": 454.1}
{"bond": "C-H", "radicals_formed": "COc1[c]cncn1 + hydrogen atom ([H])", "enthalpy_of_homolysis_kj_per_mol": 483.8}